**Conformers of BCc1ccccc1 (computed, gas phase, atoms numbered as in the SMILES, hydrogens last, ±0.1 kcal/mol)**

conformer: shape, ΔE (kcal/mol)
- 1: H9-B1-C2-C3 -87°; B1-C2-C3-C4 -88°, 0.00
- 2: H9-B1-C2-C3 179°; B1-C2-C3-C4 88°, 1.45